Computed effects of one substituent (gas phase, 298.15 K, ±2 kJ/mol)

Bond dissociation enthalpy:

substituent,molecule,product,bond dissociation enthalpy (kJ/mol)
dimethoxyphosphoryloxy,COP(=O)(OC)OCC(=O)NCCl,COP(=O)(OC)OCC(=O)N[CH]Cl + [H],388
H,CC(=O)NCCl,CC(=O)N[CH]Cl + [H],392
methylsulfonyl,CS(=O)(=O)CC(=O)NCCl,CS(=O)(=O)CC(=O)N[CH]Cl + [H],395
aminomethyl,NCCC(=O)NCCl,NCCC(=O)N[CH]Cl + [H],395
acetyl,CC(=O)CC(=O)NCCl,CC(=O)CC(=O)N[CH]Cl + [H],396
mercapto,O=C(CS)NCCl,O=C(CS)N[CH]Cl + [H],396
methoxycarbonyl,COC(=O)CC(=O)NCCl,COC(=O)CC(=O)N[CH]Cl + [H],396
amino,NCC(=O)NCCl,NCC(=O)N[CH]Cl + [H],396
carboxy,O=C(O)CC(=O)NCCl,O=C(O)CC(=O)N[CH]Cl + [H],396
formyl,O=CCC(=O)NCCl,O=CCC(=O)N[CH]Cl + [H],396
methoxy,COCC(=O)NCCl,COCC(=O)N[CH]Cl + [H],396
benzyl,O=C(CCc1ccccc1)NCCl,O=C(CCc1ccccc1)N[CH]Cl + [H],396
ethynyl,C#CCC(=O)NCCl,C#CCC(=O)N[CH]Cl + [H],396
bromo,O=C(CBr)NCCl,O=C(CBr)N[CH]Cl + [H],396
phenyl,O=C(Cc1ccccc1)NCCl,O=C(Cc1ccccc1)N[CH]Cl + [H],396
methyl,CCC(=O)NCCl,CCC(=O)N[CH]Cl + [H],396
acetoxy,CC(=O)OCC(=O)NCCl,CC(=O)OCC(=O)N[CH]Cl + [H],397
chloro,O=C(CCl)NCCl,O=C(CCl)N[CH]Cl + [H],397
vinyl,C=CCC(=O)NCCl,C=CCC(=O)N[CH]Cl + [H],397
cyclopropyl,O=C(CC1CC1)NCCl,O=C(CC1CC1)N[CH]Cl + [H],397
nitrosooxy,O=NOCC(=O)NCCl,O=NOCC(=O)N[CH]Cl + [H],397
carbamoyl,NC(=O)CC(=O)NCCl,NC(=O)CC(=O)N[CH]Cl + [H],397
hydroxy,O=C(CO)NCCl,O=C(CO)N[CH]Cl + [H],397
fluoro,O=C(CF)NCCl,O=C(CF)N[CH]Cl + [H],397
ethyl,CCCC(=O)NCCl,CCCC(=O)N[CH]Cl + [H],397
nitro,O=C(C[N+](=O)[O-])NCCl,O=C(C[N+](=O)[O-])N[CH]Cl + [H],398
cyano,N#CCC(=O)NCCl,N#CCC(=O)N[CH]Cl + [H],398
isopropyl,CC(C)CC(=O)NCCl,CC(C)CC(=O)N[CH]Cl + [H],398
dimethylamino,CN(C)CC(=O)NCCl,CN(C)CC(=O)N[CH]Cl + [H],398
trifluoromethyl,O=C(CC(F)(F)F)NCCl,O=C(CC(F)(F)F)N[CH]Cl + [H],398
phosphono,O=C(CP(=O)(O)O)NCCl,O=C(CP(=O)(O)O)N[CH]Cl + [H],398
hydroxymethyl,O=C(CCO)NCCl,O=C(CCO)N[CH]Cl + [H],398
acetamido,CC(=O)NCC(=O)NCCl,CC(=O)NCC(=O)N[CH]Cl + [H],398
methylthio,CSCC(=O)NCCl,CSCC(=O)N[CH]Cl + [H],399
tert-butyl,CC(C)(C)CC(=O)NCCl,CC(C)(C)CC(=O)N[CH]Cl + [H],399

Loss of hydrogen from the alcohol:

substituent,molecule,product,reaction enthalpy (kJ/mol)
methoxy,COCC(=O)CC(O)C#N,COCC(=O)CC(=O)C#N + [H][H],91
methylthio,CSCC(=O)CC(O)C#N,CSCC(=O)CC(=O)C#N + [H][H],92
chloro,N#CC(O)CC(=O)CCl,N#CC(=O)CC(=O)CCl + [H][H],95
bromo,N#CC(O)CC(=O)CBr,N#CC(=O)CC(=O)CBr + [H][H],95
4-methoxyphenyl,COc1ccc(CC(=O)CC(O)C#N)cc1,COc1ccc(CC(=O)CC(=O)C#N)cc1 + [H][H],95
H,CC(=O)CC(O)C#N,CC(=O)CC(=O)C#N + [H][H],98
propargyl,C#CCCC(=O)CC(O)C#N,C#CCCC(=O)CC(=O)C#N + [H][H],98